# Geometry and vibrations of OB(O)[C@H](O)[C@@H](O)CC(F)(F)F, C4H8BF3O4 (calculated, isolated molecules, Å, at the energy minimum)

Frequencies (harmonic, cm-1): 22, 46, 55, 93, 139, 160, 227, 242, 284, 346, 368, 381, 399, 467, 483, 500, 514, 536, 544, 588, 622, 674, 709, 828, 862, 902, 951, 1000, 1024, 1062, 1079, 1103, 1138, 1186, 1223, 1275, 1284, 1300, 1337, 1349, 1378, 1415, 1429, 1442, 1453, 1486, 3022, 3066, 3085, 3144, 3779, 3818, 3858, 3891
Zero-point energy: 380 kJ/mol
Entropy at 298.15 K (vibrations below 60 cm^-1 counted as 60): 465.6 J/(mol K)
Rotational constants (GHz): 1.671, 0.483, 0.470

20
OB(O)[C@H](O)[C@@H](O)CC(F)(F)F
O -1.7559 -0.1637 -0.5896
H -0.2471 1.5994 -1.5309
O 0.2766 -2.3150 1.7733
H 1.5071 1.4185 -1.6759
H -0.7889 0.3638 1.1596
H 1.4654 -0.2098 0.2271
F 1.9245 2.1734 0.8409
H -0.1188 -0.9856 -1.9304
F 1.1320 3.6241 -0.5427
O -1.7106 -2.6272 0.5717
H -1.6638 -3.5029 0.9616
C 0.6025 -0.0510 -0.4218
C 0.6669 1.3689 -0.9861
H -2.3606 -0.9035 -0.4908
C -0.6832 -0.3551 0.3398
B -0.6682 -1.8288 0.9260
H 0.9852 -1.7043 1.9757
F -0.1799 2.6275 0.8392
C 0.8804 2.4470 0.0395
O 0.7363 -0.9756 -1.4861